Bond dissociation enthalpies (computed, gas phase, 298.15 K, ±0.02 eV)

**COC(=O)c1ccc2ccc(Br)cc2n1**

bond: radicals formed; bond dissociation enthalpy (eV)
- C-Br: COC(=O)c1ccc2cc[c]cc2n1 + bromine atom, [Br]; 3.550
- C-O: methyl radical, [CH3] + [O]C(=O)c1ccc2ccc(Br)cc2n1; 3.814
- C-H: [CH2]OC(=O)c1ccc2ccc(Br)cc2n1 + hydrogen atom, [H]; 4.300
- C-C: CO[C]=O + Brc1ccc2cc[c]nc2c1; 4.301
- C-O: methoxy radical, C[O] + O=[C]c1ccc2ccc(Br)cc2n1; 4.365
- C-H: COC(=O)c1c[c]c2ccc(Br)cc2n1 + hydrogen atom, [H]; 4.895
- C-H: COC(=O)c1ccc2[c]cc(Br)cc2n1 + hydrogen atom, [H]; 4.907
- C-H: COC(=O)c1ccc2c[c]c(Br)cc2n1 + hydrogen atom, [H]; 4.961
- C-H: COC(=O)c1[c]cc2ccc(Br)cc2n1 + hydrogen atom, [H]; 4.997
- C-H: COC(=O)c1ccc2ccc(Br)[c]c2n1 + hydrogen atom, [H]; 5.047

**C=Cc1cc(=O)[nH]c(=O)[nH]1**

- N-H: C=CC1=CC(=O)NC(=O)[N]1 + hydrogen atom, [H]; 4.377
- C-H: C=[C]c1cc(=O)[nH]c(=O)[nH]1 + hydrogen atom, [H]; 4.561
- C-H: [CH]=Cc1cc(=O)[nH]c(=O)[nH]1 + hydrogen atom, [H]; 4.799
- C-C: vinyl radical, [CH]=C + O=c1c[c][nH]c(=O)[nH]1; 5.153
- C-H: C=Cc1[c]c(=O)[nH]c(=O)[nH]1 + hydrogen atom, [H]; 5.193
- N-H: C=CC1=CC(=O)[N]C(=O)N1 + hydrogen atom, [H]; 5.284

**FCCPc1ccco1**

- C-P: [CH2]CF + [PH]c1ccco1; 2.908
- P-H: FCC[P]c1ccco1 + hydrogen atom, [H]; 3.279
- C-C: [CH2]F + [CH2]Pc1ccco1; 3.817
- C-P: FCC[PH] + [c]1ccco1; 4.072
- C-H: FC[CH]Pc1ccco1 + hydrogen atom, [H]; 4.231
- C-H: F[CH]CPc1ccco1 + hydrogen atom, [H]; 4.248
- C-F: fluorine atom, [F] + [CH2]CPc1ccco1; 4.831
- C-H: FCCPc1cc[c]o1 + hydrogen atom, [H]; 5.168
- C-H: FCCPc1c[c]co1 + hydrogen atom, [H]; 5.190
- C-H: FCCPc1[c]cco1 + hydrogen atom, [H]; 5.202